# Calculated proton affinities (isolated molecules, 298.15 K, machine-learned potential, ±2 kJ/mol)

## O=C(O)c1nc(Br)cs1

ion formed: atom; proton affinity (kJ/mol)
O=C(O)c1[nH+]c(Br)cs1: N; 870.1
OC(=[OH+])c1nc(Br)cs1: O; 813.6
O=C([OH2+])c1nc(Br)cs1: O; 729.2

## O=C(O)c1nc(C(F)(F)F)cs1

O=C(O)c1[nH+]c(C(F)(F)F)cs1: N; 845.5
OC(=[OH+])c1nc(C(F)(F)F)cs1: O; 795.9
O=C([OH2+])c1nc(C(F)(F)F)cs1: O; 713.1

## O=C(O)c1nc(C2CC2)cs1

O=C(O)c1[nH+]c(C2CC2)cs1: N; 912.2
OC(=[OH+])c1nc(C2CC2)cs1: O; 844.1
O=C([OH2+])c1nc(C2CC2)cs1: O; 759.7

## O=C(O)c1nc(Cl)cs1

O=C(O)c1[nH+]c(Cl)cs1: N; 865.4
OC(=[OH+])c1nc(Cl)cs1: O; 811.8
O=C([OH2+])c1nc(Cl)cs1: O; 727.2

## O=C(O)c1nc(O)cs1

O=C(O)c1[nH+]c(O)cs1: N; 878.0
OC(=[OH+])c1nc(O)cs1: O; 828.3
O=C([OH2+])c1nc(O)cs1: O; 737.9
O=C(O)c1nc([OH2+])cs1: O; 699.7

## O=C(O)c1nc([N+](=O)[O-])cs1

O=C(O)c1[nH+]c([N+](=O)[O-])cs1: N; 832.3
O=[N+]([O-])c1csc(C(O)=[OH+])n1: O; 782.0
O=C([OH2+])c1nc([N+](=O)[O-])cs1: O; 699.9